**Calculated electron affinities of radicals (gas phase, 298.15 K, machine-learned potential, ±0.6 kcal/mol)**

radical: anion, electron affinity (kcal/mol)
[C]#Cc1cc2ccc(C=O)cc2o1: [C-]#Cc1cc2ccc(C=O)cc2o1, 85.9
CN(C)C=CC([O])c1ccco1: CN(C)C=CC([O-])c1ccco1, 49.4
[CH2]C(=O)Nc1cccc(NCS)c1: [CH2-]C(=O)Nc1cccc(NCS)c1, 45.2
CC(=O)[N]c1cccc(NCS)c1: CC(=O)[N-]c1cccc(NCS)c1, 63.0
CC(=O)Nc1cccc([N]CS)c1: CC(=O)Nc1cccc([N-]CS)c1, 50.7
CC(=O)Nc1cccc(NC[S])c1: CC(=O)Nc1cccc(NC[S-])c1, 58.8
O=C([CH]c1nonc1NO)c1cccc(COc2ccccc2)n1: O=C([CH-]c1nonc1NO)c1cccc(COc2ccccc2)n1, 71.8
O=C(Cc1nonc1[N]O)c1cccc(COc2ccccc2)n1: O=C(Cc1nonc1[N-]O)c1cccc(COc2ccccc2)n1, 57.9
[O]Nc1nonc1CC(=O)c1cccc(COc2ccccc2)n1: O=C(Cc1nonc1N[O-])c1cccc(COc2ccccc2)n1, 51.0